## Conformers, computed (gas phase, atoms numbered as in the SMILES, hydrogens last, ±0.004 eV)

### CCN1CC[C@H](C(F)(F)F)C1

conformer: shape | ΔE (eV)
1: C1-C2-N3-C4 -176°; C5-C6-C7-F8 -55° | 0.000
2: C1-C2-N3-C4 -68°; C5-C6-C7-F8 -55° | 0.001
3: C1-C2-N3-C4 65°; C5-C6-C7-F8 58° | 0.025
4: C1-C2-N3-C4 60°; C5-C6-C7-F8 66° | 0.082

### CP(C)c1cccc(CC(F)F)c1

1: C1-P2-C4-C5 -131°; C7-C8-C9-C10 -101°; C8-C9-C10-F11 -67° | 0.000
2: C1-P2-C4-C5 73°; C7-C8-C9-C10 -92°; C8-C9-C10-F11 176° | 0.002
3: C1-P2-C4-C5 -51°; C7-C8-C9-C10 -77°; C8-C9-C10-F11 -176° | 0.003
4: C1-P2-C4-C5 -112°; C7-C8-C9-C10 -87°; C8-C9-C10-F11 67° | 0.009
5: C1-P2-C4-C5 50°; C7-C8-C9-C10 93°; C8-C9-C10-F11 -176° | 0.010